Relaxed molecules, calculated positions (pm). Atoms in the order of the SMILES, hydrogens last

## NC/C=C/C=C\C=C/CF

Positions:
N1 -217.4 -197.2 -344.8
C2 -220.2 -71.7 -269.6
C3 -182.8 -97.3 -127.3
C4 -83.9 -33.7 -62.8
C5 -50.9 -60.6 75.7
C6 45.6 -0.4 148.7
C7 135.4 102.5 100.1
C8 229.7 165.9 171.7
C9 260.1 145.0 315.8
F10 397.5 128.0 331.7
H11 -122.4 -231.3 -351.5
H12 -250.6 -182.6 -439.1
H13 -322.7 -34.1 -273.4
H14 -155.3 6.5 -310.4
H15 -240.3 -173.7 -76.0
H16 -27.0 41.3 -116.4
H17 -110.7 -136.8 124.2
H18 56.5 -32.0 251.6
H19 125.4 131.4 -3.7
H20 290.3 241.3 123.0
H21 211.2 57.2 357.2
H22 232.3 232.4 374.9

Bonds of each atom but hydrogen, with their lengths:
N1: C2 146.3, H11 101.2, H12 101.0
C2: N1 146.3, C3 149.3, H13 109.2, H14 109.5
C3: C2 149.3, C4 134.1, H15 108.5
C4: C3 134.1, C5 144.9, H16 108.3
C5: C4 144.9, C6 135.1, H17 108.3
C6: C5 135.1, C7 145.0, H18 108.2
C7: C6 145.0, C8 134.3, H19 108.2
C8: C7 134.3, C9 148.7, H20 108.3
C9: C8 148.7, F10 139.4, H21 108.7, H22 109.1
F10: C9 139.4

Angles: N1–C2–C3 110°, C2–C3–C4 124°, C3–C4–C5 123°, C4–C5–C6 127°, C5–C6–C7 125°, C6–C7–C8 126°, C7–C8–C9 126°, C8–C9–F10 109°

C3=C4 E: C2 and C5 on opposite sides
C5=C6 Z: C4 and C7 on the same side
C7=C8 Z: C6 and C9 on the same side

## OB(O)CCc1ccc(F)cc1

Positions:
O1 -185.4 195.7 99.5
B2 -67.2 167.8 161.4
O3 -72.5 133.5 293.7
C4 66.5 181.7 79.2
C5 54.2 139.6 -68.0
C6 31.8 -8.6 -82.3
C7 139.6 -97.0 -77.2
C8 121.1 -234.5 -86.6
C9 -7.8 -282.4 -101.1
F10 -26.9 -415.2 -110.9
C11 -117.4 -198.5 -106.5
C12 -96.5 -61.3 -96.9
H13 -259.6 187.3 159.8
H14 13.3 112.8 330.6
H15 96.2 287.1 83.9
H16 147.6 125.6 126.5
H17 -28.6 193.6 -113.9
H18 144.9 167.4 -122.0
H19 240.0 -57.8 -66.6
H20 204.0 -303.5 -83.6
H21 -216.3 -240.1 -118.4
H22 -181.1 6.1 -100.5

Bonds of each atom but hydrogen, with their lengths:
O1: B2 136.3, H13 96.0
B2: O1 136.3, O3 136.8, C4 157.6
O3: B2 136.8, H14 95.7
C4: B2 157.6, C5 153.6, H15 109.6, H16 109.4
C5: C4 153.6, C6 150.6, H17 109.0, H18 109.2
C6: C5 150.6, C7 139.5, C12 139.5
C7: C6 139.5, C8 139.1, H19 108.3
C8: C7 139.1, C9 138.3, H20 107.9
C9: C8 138.3, F10 134.5, C11 138.1
F10: C9 134.5
C11: C9 138.1, C12 139.1, H21 108.0
C12: C6 139.5, C11 139.1, H22 108.2

Angles: O1–B2–O3 117°, O1–B2–C4 119°, O3–B2–C4 124°, B2–C4–C5 114°, C4–C5–C6 112°, C5–C6–C7 120°, C5–C6–C12 121°, C7–C6–C12 118°, C6–C7–C8 121°, C7–C8–C9 118°, C8–C9–F10 119°, C8–C9–C11 122°, F10–C9–C11 119°, C9–C11–C12 118°, C6–C12–C11 121°

## Cl[C@@H](Cc1ccncc1)c1ccccc1

Positions:
Cl1 23.4 -48.0 -358.5
C2 38.3 8.0 -188.2
C3 -80.9 98.7 -156.6
C4 -66.4 159.7 -20.1
C5 11.8 273.3 -0.5
C6 27.3 323.9 128.0
N7 -29.3 270.0 236.3
C8 -104.4 161.2 216.7
C9 -125.5 102.9 92.3
C10 49.2 -108.3 -93.6
C11 148.1 -107.4 4.3
C12 154.5 -209.1 99.0
C13 61.8 -312.5 96.2
C14 -37.0 -314.2 -1.9
C15 -43.4 -212.5 -96.2
H16 130.2 66.2 -185.1
H17 -172.3 39.6 -162.6
H18 -86.2 176.7 -232.5
H19 59.8 322.4 -84.2
H20 87.6 412.1 144.9
H21 -149.8 118.5 305.1
H22 -186.4 14.1 83.7
H23 219.8 -26.4 7.2
H24 231.6 -207.2 174.8
H25 66.6 -391.8 169.7
H26 -108.8 -394.8 -5.0
H27 -119.4 -214.7 -173.2

Bonds of each atom but hydrogen, with their lengths:
Cl1: C2 179.9
C2: Cl1 179.9, C3 153.1, C10 150.3, H16 108.8
C3: C2 153.1, C4 150.2, H17 109.0, H18 109.0
C4: C3 150.2, C5 139.3, C9 139.1
C5: C4 139.3, C6 139.0, H19 108.3
C6: C5 139.0, N7 133.6, H20 108.2
N7: C6 133.6, C8 133.6
C8: N7 133.6, C9 139.0, H21 108.2
C9: C4 139.1, C8 139.0, H22 108.0
C10: C2 150.3, C11 139.2, C15 139.4
C11: C10 139.2, C12 139.1, H23 108.2
C12: C11 139.1, C13 138.9, H24 108.1
C13: C12 138.9, C14 139.2, H25 108.2
C14: C13 139.2, C15 138.8, H26 108.0
C15: C10 139.4, C14 138.8, H27 108.2

Angles: Cl1–C2–C3 108°, Cl1–C2–C10 111°, C3–C2–C10 113°, C2–C3–C4 111°, C3–C4–C5 121°, C3–C4–C9 122°, C5–C4–C9 117°, C4–C5–C6 119°, C5–C6–N7 124°, C6–N7–C8 117°, N7–C8–C9 124°, C4–C9–C8 119°, C2–C10–C11 119°, C2–C10–C15 121°, C11–C10–C15 119°, C10–C11–C12 120°, C11–C12–C13 120°, C12–C13–C14 120°, C13–C14–C15 120°, C10–C15–C14 120°

C2 [C@@H]: H16, C3, C10 clockwise seen from Cl1